## Calculated binding of pairs of molecules (isolated molecules, best geometry found, against the relaxed molecules far apart, ±0.1 kcal/mol)

| pair | energy gained on contact (kcal/mol) |
| --- | --- |
| Fc1ccn[nH]1 with methane, C | 1.9 |
| guanidinium, NC(N)=[NH2+] with chlorine, ClCl | 6.1 |
| O=C(CO)NO with chloroform, ClC(Cl)Cl | 6.2 |

14
Fc1ccn[nH]1 and C, energy gained on contact 1.9 kcal/mol
F 2.532 -1.278 0.216
C 1.231 -1.390 0.413
C 0.484 -2.413 0.927
C -0.831 -1.901 0.861
N -0.878 -0.677 0.352
N 0.413 -0.379 0.081
H 0.832 -3.363 1.286
H -1.744 -2.380 1.165
H 0.654 0.509 -0.319
C -0.537 2.649 -0.995
H -1.187 1.836 -0.682
H -1.142 3.508 -1.269
H 0.122 2.932 -0.178
H 0.052 2.347 -1.858

12
NC(N)=[NH2+] and ClCl, energy gained on contact 6.1 kcal/mol
N -0.363 -1.732 -0.933
C -0.120 -0.582 -0.315
N 0.957 0.126 -0.626
N -0.953 -0.138 0.616
H -1.238 -2.209 -0.817
H 0.326 -2.153 -1.529
H 1.240 0.906 -0.055
H 1.528 -0.121 -1.413
H -0.874 0.802 0.969
H -1.698 -0.715 0.961
Cl -0.335 3.205 1.387
Cl 1.531 2.610 1.757

16
O=C(CO)NO and ClC(Cl)Cl, energy gained on contact 6.2 kcal/mol
O -0.956 -0.927 -0.083
C 0.266 -0.931 -0.250
C 0.985 0.102 -1.077
O 2.345 -0.274 -1.207
N 1.030 -1.854 0.323
O 0.401 -2.863 1.026
H 0.872 1.063 -0.572
H 0.482 0.156 -2.043
H 2.855 0.491 -1.472
H 1.999 -2.008 0.116
H -0.532 -2.591 0.943
Cl -3.454 2.230 1.664
C -1.965 1.817 0.829
Cl -0.575 1.989 1.903
Cl -1.754 2.817 -0.610
H -2.002 0.782 0.510